Electron affinities of radicals (calculated, isolated molecules, 298.15 K, ±0.5 kcal/mol)

radical: anion, electron affinity (kcal/mol)
- [CH2]C(=O)Oc1cccc(C(=O)OC)c1OC: [CH2-]C(=O)Oc1cccc(C(=O)OC)c1OC, 54.6
- [NH]CC(=O)OCC(F)(F)F: [NH-]CC(=O)OCC(F)(F)F, 32.0
- N[CH]C(=O)OCC(F)(F)F: N[CH-]C(=O)OCC(F)(F)F, 32.4
- O=CC1CCCC(C(=O)O)[N]1: O=CC1CCCC(C(=O)O)[N-]1, 57.2